Enthalpies of isomers (calculated, isolated molecules, 298.15 K, machine-learned potential, ±0.19 kcal/mol)

**C6H9FN2**

| isomer | ΔH relative to the lowest isomer listed (kcal/mol) |
| --- | --- |
| CN(C)[C@@]1(C#N)C[C@@H]1F | 0.0 |
| CN(C)[C@@]1(C#N)C[C@H]1F | 1.0 |

**C4H5NO3S**

| isomer | ΔH relative to the lowest isomer listed (kcal/mol) |
| --- | --- |
| C[S@@](=O)C1=C[C@H]1[N+](=O)[O-] | 0.0 |
| C[S@@](=O)C1=C[C@@H]1[N+](=O)[O-] | 0.7 |

**C14H12N6O2S2**

| isomer | ΔH relative to the lowest isomer listed (kcal/mol) |
| --- | --- |
| NS(=O)(=O)c1ccccc1Cc1nsc(/C=N/c2ncccn2)n1 | 0.0 |
| NS(=O)(=O)c1ccccc1Cc1nsc(/C=N\c2ncccn2)n1 | 1.1 |